Electron affinities of radicals, calculated (gas phase, 298.15 K, from a machine-learned potential, ±0.019 eV)

| radical | anion | electron affinity (eV) |
| --- | --- | --- |
| CSCOCC[NH] | CSCOCC[NH-] | 0.969 |